**Enthalpies of homolysis of CSCN=CCO (calculated, gas phase, 298.15 K, machine-learned potential, ±0.019 eV)**

bond: radicals formed, enthalpy of homolysis (eV)
- C-S: [CH3] (methyl radical) + OCC=NC[S], 3.233
- C-S: C[S] + [CH2]N=CCO, 2.682
- C-N: [CH2]SC + [N]=CCO, 3.057
- C-C: [CH]=NCSC + [CH2]O, 3.884
- C-O: [CH2]C=NCSC + [OH] (hydroxyl radical), 3.657
- C-H: [CH2]SCN=CCO + [H] (hydrogen atom), 4.107
- C-H: CS[CH]N=CCO + [H] (hydrogen atom), 3.543
- C-H: CSCN=[C]CO + [H] (hydrogen atom), 4.315
- C-H: CSCN=C[CH]O + [H] (hydrogen atom), 3.405
- O-H: CSCN=CC[O] + [H] (hydrogen atom), 4.699